Interaction energies, calculated (isolated molecules, molecules kept rigid in the shapes that they have in contact, zero with the same shapes far apart, from a machine-learned potential, ±0.1 kcal/mol)

**C=CN(C)CC and COC=O (methyl formate), N···C**

| distance (Å) | interaction energy (kcal/mol) |
| --- | --- |
| 2.80 | -2.1 |
| 3.00 | -4.2 |
| 3.20 | -4.6 |
| 3.40 | -4.3 |
| 3.60 | -3.8 |
| 3.90 | -3.0 |
| 4.20 | -2.2 |
| 4.70 | -1.4 |
| 5.20 | -0.9 |
| 6.20 | -0.4 |
| 7.20 | -0.2 |
| 9.20 | -0.1 |

**C/C=C/F and C#N (hydrogen cyanide), F···C**

| distance (Å) | interaction energy (kcal/mol) |
| --- | --- |
| 2.74 | -1.2 |
| 2.94 | -3.1 |
| 3.14 | -3.5 |
| 3.34 | -3.3 |
| 3.54 | -2.9 |
| 3.84 | -2.3 |
| 4.14 | -1.8 |
| 4.64 | -1.2 |
| 5.14 | -0.8 |
| 6.14 | -0.4 |
| 7.14 | -0.2 |
| 9.14 | -0.1 |

**C=CC(=C)C=O and N#Cc1ccccc1 (benzonitrile), C···C**

| distance (Å) | interaction energy (kcal/mol) |
| --- | --- |
| 2.82 | -3.3 |
| 3.02 | -5.3 |
| 3.22 | -5.8 |
| 3.42 | -5.5 |
| 3.62 | -4.9 |
| 3.92 | -3.9 |
| 4.22 | -3.1 |
| 4.72 | -2.0 |
| 5.22 | -1.3 |
| 6.22 | -0.7 |
| 7.22 | -0.4 |
| 9.22 | -0.1 |

**C[N+](=O)[O-] (nitromethane) and O=S=O (sulfur dioxide), O···S**

| distance (Å) | interaction energy (kcal/mol) |
| --- | --- |
| 2.47 | -2.7 |
| 2.67 | -4.7 |
| 2.87 | -5.2 |
| 3.07 | -4.9 |
| 3.27 | -4.3 |
| 3.57 | -3.3 |
| 3.87 | -2.5 |
| 4.37 | -1.5 |
| 4.87 | -1.0 |
| 5.87 | -0.5 |
| 6.87 | -0.3 |
| 8.87 | -0.1 |

**ClCl (chlorine) and C=CC=O (acrolein), Cl···O**

| distance (Å) | interaction energy (kcal/mol) |
| --- | --- |
| 2.28 | -0.9 |
| 2.48 | -3.4 |
| 2.68 | -4.0 |
| 2.88 | -3.7 |
| 3.08 | -3.1 |
| 3.38 | -2.3 |
| 3.68 | -1.6 |
| 4.18 | -0.9 |
| 4.68 | -0.5 |
| 5.68 | -0.2 |
| 6.68 | -0.1 |
| 8.68 | 0.0 |

**Nc1ccccc1 (aniline) and C[N+](=O)[O-] (nitromethane), C···N**

| distance (Å) | interaction energy (kcal/mol) |
| --- | --- |
| 2.75 | -3.4 |
| 2.95 | -6.3 |
| 3.15 | -7.0 |
| 3.35 | -6.6 |
| 3.55 | -5.8 |
| 3.85 | -4.6 |
| 4.15 | -3.5 |
| 4.65 | -2.2 |
| 5.15 | -1.4 |
| 6.15 | -0.7 |
| 7.15 | -0.4 |
| 9.15 | -0.1 |